# Conformers of COC(=O)COO, computed (isolated molecules, atoms numbered as in the SMILES, hydrogens last, from a machine-learned potential, ±0.1 kcal/mol)

{"conformer": "1", "shape": "C1-O2-C3-O4 0°; O2-C3-C5-O6 -175°; C3-C5-O6-O7 -67°; C5-O6-O7-H13 83°; hydrogen bond O7-H···O4 2.13 Å", "relative_energy_kcal_per_mol": 0.00}
{"conformer": "2", "shape": "C1-O2-C3-O4 0°; O2-C3-C5-O6 1°; C3-C5-O6-O7 -71°; C5-O6-O7-H13 91°", "relative_energy_kcal_per_mol": 1.83}
{"conformer": "3", "shape": "C1-O2-C3-O4 -2°; O2-C3-C5-O6 -26°; C3-C5-O6-O7 -64°; C5-O6-O7-H13 -112°", "relative_energy_kcal_per_mol": 3.82}
{"conformer": "4", "shape": "C1-O2-C3-O4 1°; O2-C3-C5-O6 -167°; C3-C5-O6-O7 69°; C5-O6-O7-H13 119°", "relative_energy_kcal_per_mol": 4.17}
{"conformer": "5", "shape": "C1-O2-C3-O4 1°; O2-C3-C5-O6 -176°; C3-C5-O6-O7 179°; C5-O6-O7-H13 129°", "relative_energy_kcal_per_mol": 5.10}